A molecule relaxed and distorted: calculated positions (pm); atoms in the order of the SMILES, hydrogens last

C=CC/C=C/C=N/Br

897 zJ higher:
atom	x (pm)	y (pm)	z (pm)
C1	17.4	220.9	-215.2
C2	-27.9	168.5	-98.7
C3	-93.2	35.4	-82.0
C4	14.9	-45.8	-1.9
C5	-10.3	-87.9	109.4
C6	68.4	-160.9	178.2
N7	28.8	-234.1	310.7
Br8	166.2	-336.2	378.5
H9	58.5	325.2	-238.4
H10	-9.4	184.0	-322.7
H11	0.2	224.0	-27.2
H12	-100.5	-0.3	-165.6
H13	-184.0	52.7	-50.5
H14	115.2	-60.1	-59.6
H15	-121.0	-69.5	163.1
H16	151.0	-205.3	147.5

Relaxed:
atom	x (pm)	y (pm)	z (pm)
C1	6.0	225.3	-229.4
C2	-28.1	177.3	-110.0
C3	-88.4	41.5	-88.1
C4	2.2	-45.8	-6.8
C5	-28.6	-96.0	113.4
C6	65.4	-178.7	187.2
N7	30.4	-224.6	301.6
Br8	164.7	-329.9	382.4
H9	50.1	323.4	-240.2
H10	-10.0	167.6	-319.5
H11	-10.7	236.8	-21.0
H12	-106.8	-5.1	-185.2
H13	-184.4	50.7	-37.0
H14	100.0	-66.7	-49.2
H15	-124.6	-77.2	159.7
H16	162.5	-198.5	142.1